# Dissociation curves, computed (gas phase, molecules kept rigid in the shapes that they have in contact, zero with the same shapes far apart, ±0.1 kcal/mol)

## CCCCN=O and COC=O, N···C

distance (Å): interaction energy (kcal/mol)
- 2.70: -2.5
- 2.90: -4.1
- 3.10: -4.5
- 3.30: -4.3
- 3.50: -3.8
- 3.80: -3.0
- 4.10: -2.4
- 4.60: -1.5
- 5.10: -1.0
- 6.10: -0.5
- 7.10: -0.2
- 9.10: -0.1

## CC(C)C#N and c1ccoc1, C···C

- 2.88: -1.8
- 3.08: -3.9
- 3.28: -4.4
- 3.48: -4.1
- 3.68: -3.6
- 3.98: -2.7
- 4.28: -2.0
- 4.78: -1.2
- 5.28: -0.8
- 6.28: -0.3
- 7.28: -0.2
- 9.28: -0.1